Bond dissociation enthalpy by substituent, computed (isolated molecules, 298.15 K, machine-learned potential, ±0.5 kcal/mol)

substituent: molecule, product, bond dissociation enthalpy (kcal/mol)
dimethylamino: C#Cc1ccc(N(C)C)cc1, C#Cc1[c]cc(N(C)C)cc1 + [H], 113.4
tert-butyl: C#Cc1ccc(C(C)(C)C)cc1, C#Cc1[c]cc(C(C)(C)C)cc1 + [H], 113.6
aminomethyl: C#Cc1ccc(CN)cc1, C#Cc1[c]cc(CN)cc1 + [H], 113.6
isopropyl: C#Cc1ccc(C(C)C)cc1, C#Cc1[c]cc(C(C)C)cc1 + [H], 113.7
methoxy: C#Cc1ccc(OC)cc1, C#Cc1[c]cc(OC)cc1 + [H], 113.7
methylthio: C#Cc1ccc(SC)cc1, C#Cc1[c]cc(SC)cc1 + [H], 113.7
cyclopropyl: C#Cc1ccc(C2CC2)cc1, C#Cc1[c]cc(C2CC2)cc1 + [H], 113.7
amino: C#Cc1ccc(N)cc1, C#Cc1[c]cc(N)cc1 + [H], 113.7
ethyl: C#Cc1ccc(CC)cc1, C#Cc1[c]cc(CC)cc1 + [H], 113.8
methyl: C#Cc1ccc(C)cc1, C#Cc1[c]cc(C)cc1 + [H], 113.8
benzyl: C#Cc1ccc(Cc2ccccc2)cc1, C#Cc1[c]cc(Cc2ccccc2)cc1 + [H], 113.8
acetamido: C#Cc1ccc(NC(C)=O)cc1, C#Cc1[c]cc(NC(C)=O)cc1 + [H], 113.9
vinyl: C#Cc1ccc(C=C)cc1, C#Cc1[c]cc(C=C)cc1 + [H], 113.9
phenyl: C#Cc1ccc(-c2ccccc2)cc1, C#Cc1[c]cc(-c2ccccc2)cc1 + [H], 113.9
mercapto: C#Cc1ccc(S)cc1, C#Cc1[c]cc(S)cc1 + [H], 113.9
hydroxymethyl: C#Cc1ccc(CO)cc1, C#Cc1[c]cc(CO)cc1 + [H], 113.9
H: C#Cc1ccccc1, C#Cc1[c]cccc1 + [H], 113.9
hydroxy: C#Cc1ccc(O)cc1, C#Cc1[c]cc(O)cc1 + [H], 114.0
dimethylphosphoryl: C#Cc1ccc(P(C)(C)=O)cc1, C#Cc1[c]cc(P(C)(C)=O)cc1 + [H], 114.0
acetyl: C#Cc1ccc(C(C)=O)cc1, C#Cc1[c]cc(C(C)=O)cc1 + [H], 114.0
dimethoxyphosphoryloxy: C#Cc1ccc(OP(=O)(OC)OC)cc1, C#Cc1[c]cc(OP(=O)(OC)OC)cc1 + [H], 114.0
dimethoxyphosphoryl: C#Cc1ccc(P(=O)(OC)OC)cc1, C#Cc1[c]cc(P(=O)(OC)OC)cc1 + [H], 114.1
bromo: C#Cc1ccc(Br)cc1, C#Cc1[c]cc(Br)cc1 + [H], 114.1
acetoxy: C#Cc1ccc(OC(C)=O)cc1, C#Cc1[c]cc(OC(C)=O)cc1 + [H], 114.1
formyl: C#Cc1ccc(C=O)cc1, C#Cc1[c]cc(C=O)cc1 + [H], 114.2
carbamoyl: C#Cc1ccc(C(N)=O)cc1, C#Cc1[c]cc(C(N)=O)cc1 + [H], 114.2
nitrosooxy: C#Cc1ccc(ON=O)cc1, C#Cc1[c]cc(ON=O)cc1 + [H], 114.2
ethynyl: C#Cc1ccc(C#C)cc1, C#Cc1[c]cc(C#C)cc1 + [H], 114.2
chloro: C#Cc1ccc(Cl)cc1, C#Cc1[c]cc(Cl)cc1 + [H], 114.2
methoxycarbonyl: C#Cc1ccc(C(=O)OC)cc1, C#Cc1[c]cc(C(=O)OC)cc1 + [H], 114.2
fluoro: C#Cc1ccc(F)cc1, C#Cc1[c]cc(F)cc1 + [H], 114.3
trifluoromethoxy: C#Cc1ccc(OC(F)(F)F)cc1, C#Cc1[c]cc(OC(F)(F)F)cc1 + [H], 114.3
carboxy: C#Cc1ccc(C(=O)O)cc1, C#Cc1[c]cc(C(=O)O)cc1 + [H], 114.3
methylsulfonyl: C#Cc1ccc(S(C)(=O)=O)cc1, C#Cc1[c]cc(S(C)(=O)=O)cc1 + [H], 114.5
sulfooxy: C#Cc1ccc(OS(=O)(=O)O)cc1, C#Cc1[c]cc(OS(=O)(=O)O)cc1 + [H], 114.6
trifluoromethyl: C#Cc1ccc(C(F)(F)F)cc1, C#Cc1[c]cc(C(F)(F)F)cc1 + [H], 114.6
cyano: C#Cc1ccc(C#N)cc1, C#Cc1[c]cc(C#N)cc1 + [H], 114.7
nitro: C#Cc1ccc([N+](=O)[O-])cc1, C#Cc1[c]cc([N+](=O)[O-])cc1 + [H], 114.8

vinyl: C=CCC(O)COC(C)=O, [CH2]C=C + CC(=O)OC[CH]O, 68.5
phenyl: CC(=O)OCC(O)Cc1ccccc1, CC(=O)OC[CH]O + [CH2]c1ccccc1, 71.7
ethynyl: C#CCC(O)COC(C)=O, C#C[CH2] + CC(=O)OC[CH]O, 72.7
dimethylamino: CC(=O)OCC(O)CN(C)C, CC(=O)OC[CH]O + [CH2]N(C)C, 75.3
methylthio: CSCC(O)COC(C)=O, [CH2]SC + CC(=O)OC[CH]O, 75.5
amino: CC(=O)OCC(O)CN, CC(=O)OC[CH]O + [CH2]N, 76.5
formyl: CC(=O)OCC(O)CC=O, CC(=O)OC[CH]O + [CH2]C=O, 76.6
cyano: CC(=O)OCC(O)CC#N, CC(=O)OC[CH]O + [CH2]C#N, 76.9
mercapto: CC(=O)OCC(O)CS, CC(=O)OC[CH]O + [CH2]S, 78.3
acetamido: CC(=O)NCC(O)COC(C)=O, [CH2]NC(C)=O + CC(=O)OC[CH]O, 79.0
acetyl: CC(=O)CC(O)COC(C)=O, [CH2]C(C)=O + CC(=O)OC[CH]O, 79.3
carboxy: CC(=O)OCC(O)CC(=O)O, CC(=O)OC[CH]O + [CH2]C(=O)O, 79.8
cyclopropyl: CC(=O)OCC(O)CC1CC1, CC(=O)OC[CH]O + [CH2]C1CC1, 80.2
methoxy: COCC(O)COC(C)=O, [CH2]OC + CC(=O)OC[CH]O, 80.2
methoxycarbonyl: COC(=O)CC(O)COC(C)=O, [CH2]C(=O)OC + CC(=O)OC[CH]O, 80.4
tert-butyl: CC(=O)OCC(O)CC(C)(C)C, CC(=O)OC[CH]O + [CH2]C(C)(C)C, 81.6
chloro: CC(=O)OCC(O)CCl, CC(=O)OC[CH]O + [CH2]Cl, 82.1
acetoxy: CC(=O)OCC(O)COC(C)=O, [CH2]OC(C)=O + CC(=O)OC[CH]O, 82.3
methyl: CCC(O)COC(C)=O, [CH2]C + CC(=O)OC[CH]O, 82.4
ethyl: CCCC(O)COC(C)=O, [CH2]CC + CC(=O)OC[CH]O, 82.8
nitro: CC(=O)OCC(O)C[N+](=O)[O-], CC(=O)OC[CH]O + [CH2][N+](=O)[O-], 82.8
isopropyl: CC(=O)OCC(O)CC(C)C, CC(=O)OC[CH]O + [CH2]C(C)C, 82.9
hydroxy: CC(=O)OCC(O)CO, CC(=O)OC[CH]O + [CH2]O, 83.2
bromo: CC(=O)OCC(O)CBr, CC(=O)OC[CH]O + [CH2]Br, 83.2
carbamoyl: CC(=O)OCC(O)CC(N)=O, CC(=O)OC[CH]O + [CH2]C(N)=O, 83.4
H: CC(=O)OCC(C)O, CC(=O)OC[CH]O + [CH3], 83.5
benzyl: CC(=O)OCC(O)CCc1ccccc1, CC(=O)OC[CH]O + [CH2]Cc1ccccc1, 84.1
aminomethyl: CC(=O)OCC(O)CCN, CC(=O)OC[CH]O + [CH2]CN, 84.3
trifluoromethyl: CC(=O)OCC(O)CC(F)(F)F, CC(=O)OC[CH]O + [CH2]C(F)(F)F, 84.7
fluoro: CC(=O)OCC(O)CF, CC(=O)OC[CH]O + [CH2]F, 84.8
hydroxymethyl: CC(=O)OCC(O)CCO, CC(=O)OC[CH]O + [CH2]CO, 85.2
dimethoxyphosphoryl: COP(=O)(CC(O)COC(C)=O)OC, [CH2]P(=O)(OC)OC + CC(=O)OC[CH]O, 85.2
methylsulfonyl: CC(=O)OCC(O)CS(C)(=O)=O, CC(=O)OC[CH]O + [CH2]S(C)(=O)=O, 86.8

tert-butyl: COC(=O)c1cccc(C(C)(C)C)n1, COC(=O)c1c[c]cc(C(C)(C)C)n1 + [H], 112.0
dimethylamino: COC(=O)c1cccc(N(C)C)n1, COC(=O)c1c[c]cc(N(C)C)n1 + [H], 112.1
isopropyl: COC(=O)c1cccc(C(C)C)n1, COC(=O)c1c[c]cc(C(C)C)n1 + [H], 112.1
ethyl: CCc1cccc(C(=O)OC)n1, CCc1c[c]cc(C(=O)OC)n1 + [H], 112.2
aminomethyl: COC(=O)c1cccc(CN)n1, COC(=O)c1c[c]cc(CN)n1 + [H], 112.2
cyclopropyl: COC(=O)c1cccc(C2CC2)n1, COC(=O)c1c[c]cc(C2CC2)n1 + [H], 112.2
benzyl: COC(=O)c1cccc(Cc2ccccc2)n1, COC(=O)c1c[c]cc(Cc2ccccc2)n1 + [H], 112.2
phenyl: COC(=O)c1cccc(-c2ccccc2)n1, COC(=O)c1c[c]cc(-c2ccccc2)n1 + [H], 112.3
H: COC(=O)c1ccccn1, COC(=O)c1c[c]ccn1 + [H], 112.3
vinyl: C=Cc1cccc(C(=O)OC)n1, C=Cc1c[c]cc(C(=O)OC)n1 + [H], 112.4
amino: COC(=O)c1cccc(N)n1, COC(=O)c1c[c]cc(N)n1 + [H], 112.4
methylthio: COC(=O)c1cccc(SC)n1, COC(=O)c1c[c]cc(SC)n1 + [H], 112.4
acetyl: COC(=O)c1cccc(C(C)=O)n1, COC(=O)c1c[c]cc(C(C)=O)n1 + [H], 112.5
mercapto: COC(=O)c1cccc(S)n1, COC(=O)c1c[c]cc(S)n1 + [H], 112.6
hydroxymethyl: COC(=O)c1cccc(CO)n1, COC(=O)c1c[c]cc(CO)n1 + [H], 112.7
ethynyl: C#Cc1cccc(C(=O)OC)n1, C#Cc1c[c]cc(C(=O)OC)n1 + [H], 112.7
formyl: COC(=O)c1cccc(C=O)n1, COC(=O)c1c[c]cc(C=O)n1 + [H], 112.7
carbamoyl: COC(=O)c1cccc(C(N)=O)n1, COC(=O)c1c[c]cc(C(N)=O)n1 + [H], 112.7
acetamido: COC(=O)c1cccc(NC(C)=O)n1, COC(=O)c1c[c]cc(NC(C)=O)n1 + [H], 112.7
methoxycarbonyl: COC(=O)c1cccc(C(=O)OC)n1, COC(=O)c1c[c]cc(C(=O)OC)n1 + [H], 112.7
methoxy: COC(=O)c1cccc(OC)n1, COC(=O)c1c[c]cc(OC)n1 + [H], 112.7
bromo: COC(=O)c1cccc(Br)n1, COC(=O)c1c[c]cc(Br)n1 + [H], 112.8
hydroxy: COC(=O)c1cccc(O)n1, COC(=O)c1c[c]cc(O)n1 + [H], 112.9
chloro: COC(=O)c1cccc(Cl)n1, COC(=O)c1c[c]cc(Cl)n1 + [H], 112.9
methylsulfonyl: COC(=O)c1cccc(S(C)(=O)=O)n1, COC(=O)c1c[c]cc(S(C)(=O)=O)n1 + [H], 112.9
acetoxy: COC(=O)c1cccc(OC(C)=O)n1, COC(=O)c1c[c]cc(OC(C)=O)n1 + [H], 113.0
trifluoromethyl: COC(=O)c1cccc(C(F)(F)F)n1, COC(=O)c1c[c]cc(C(F)(F)F)n1 + [H], 113.1
carboxy: COC(=O)c1cccc(C(=O)O)n1, COC(=O)c1c[c]cc(C(=O)O)n1 + [H], 113.1
cyano: COC(=O)c1cccc(C#N)n1, COC(=O)c1c[c]cc(C#N)n1 + [H], 113.2
fluoro: COC(=O)c1cccc(F)n1, COC(=O)c1c[c]cc(F)n1 + [H], 113.3
nitro: COC(=O)c1cccc([N+](=O)[O-])n1, COC(=O)c1c[c]cc([N+](=O)[O-])n1 + [H], 113.5